# Enthalpies of homolysis (calculated, gas phase, 298.15 K, from a machine-learned potential, ±2 kJ/mol)

## NCc1ccnc(CO)n1

bond,radicals formed,enthalpy of homolysis (kJ/mol)
C-H,NCc1[c]cnc(CO)n1 + [H],481.3
O-H,NCc1ccnc(C[O])n1 + [H],457.5
C-H,NCc1c[c]nc(CO)n1 + [H],447.4
C-C,NCc1ccn[c]n1 + [CH2]O,418.6
N-H,[NH]Cc1ccnc(CO)n1 + [H],417.3
C-C,[CH2]N + OCc1n[c]ccn1,388.6
C-O,[CH2]c1nccc(CN)n1 + [OH],360.6
C-H,NCc1ccnc([CH]O)n1 + [H],336.3
C-N,[NH2] + [CH2]c1ccnc(CO)n1,317.3
C-H,N[CH]c1ccnc(CO)n1 + [H],313.6

## COCNC(=O)C(N)N(C)C

bond,radicals formed,enthalpy of homolysis (kJ/mol)
N-H,COC[N]C(=O)C(N)N(C)C + [H],473.4
C-N,COC[NH] + CN(C)C(N)[C]=O,421.3
N-H,COCNC(=O)C([NH])N(C)C + [H],421.2
C-N,[CH2]OC + CN(C)C(N)C([NH])=O,414.4
C-H,[CH2]OCNC(=O)C(N)N(C)C + [H],404.6
C-H,CO[CH]NC(=O)C(N)N(C)C + [H],394.4
C-H,[CH2]N(C)C(N)C(=O)NCOC + [H],390.7
C-O,[CH3] + CN(C)C(N)C(=O)NC[O],352.3
C-C,COCN[C]=O + CN(C)[CH]N,347.4
C-H,COCNC(=O)[C](N)N(C)C + [H],347.0
C-O,C[O] + [CH2]NC(=O)C(N)N(C)C,342.9
C-N,C[N]C(N)C(=O)NCOC + [CH3],334.5
C-N,COCNC(=O)[CH]N(C)C + [NH2],330.9
C-N,COCNC(=O)[CH]N + C[N]C,306.0

## C#Cc1c[nH]c2cc(Cc3ccccc3)ccc12

bond,radicals formed,enthalpy of homolysis (kJ/mol)
C-C,[C]#C + [c]1c[nH]c2cc(Cc3ccccc3)ccc12,620.3
C-H,[C]#Cc1c[nH]c2cc(Cc3ccccc3)ccc12 + [H],519.1
C-H,C#Cc1[c][nH]c2cc(Cc3ccccc3)ccc12 + [H],501.6
C-H,C#Cc1c[nH]c2cc(Cc3ccccc3)c[c]c12 + [H],476.5
C-H,C#Cc1c[nH]c2[c]c(Cc3ccccc3)ccc12 + [H],475.4
C-H,C#Cc1c[nH]c2cc(Cc3ccccc3)[c]cc12 + [H],473.4
C-H,C#Cc1c[nH]c2cc(Cc3cc[c]cc3)ccc12 + [H],471.6
C-H,C#Cc1c[nH]c2cc(Cc3[c]cccc3)ccc12 + [H],470.6
C-H,C#Cc1c[nH]c2cc(Cc3c[c]ccc3)ccc12 + [H],469.7
C-C,C#Cc1c[nH]c2c[c]ccc12 + [CH2]c1ccccc1,380.5
C-C,C#Cc1c[nH]c2cc([CH2])ccc12 + [c]1ccccc1,376.2
N-H,C#CC1=C[N]c2cc(Cc3ccccc3)ccc21 + [H],368.7
C-H,C#Cc1c[nH]c2cc([CH]c3ccccc3)ccc12 + [H],344.4